Reaction energies (computed, isolated molecules, 298.15 K, ±3 kJ/mol)

reaction: type | ΔH (kJ/mol)
c1ccc(-c2cc3ccccc3[nH]2)cc1 + O[N+](=O)[O-] (nitric acid) → O=[N+]([O-])c1ccc2[nH]c(-c3ccccc3)cc2c1 + O (water): nitration of the aromatic ring with nitric acid | -136
c1ccc(-c2cc3ccccc3[nH]2)cc1 + O[N+](=O)[O-] (nitric acid) → O=[N+]([O-])c1ccc2cc(-c3ccccc3)[nH]c2c1 + O (water): nitration of the aromatic ring with nitric acid | -135
CC(=O)OCNC(=O)CC1CC1 + [H][H] (hydrogen) → CC(=O)OCNC(=O)CC(C)C: opening of the three-membered ring with hydrogen | -162
CC(=O)OCNC(=O)CC1CC1 + O (water) → CC(=O)OCN + O=C(O)CC1CC1 (carboxymethylcyclopropane): hydrolysis of the C(=O)-N bond | 20
c1ccc2c(c1)CS2 + ClCl (chlorine) → ClC1Sc2ccccc21 + Cl (hydrogen chloride): chlorination of a saturated carbon | -114
c1ccc2c(c1)CS2 + O[N+](=O)[O-] (nitric acid) → O=[N+]([O-])c1ccc2c(c1)SC2 + O (water): nitration of the aromatic ring with nitric acid | -127
CN(C)COC(=N)CBr + C (methane) → CCBr (bromoethane) + CN(C)COC=N: exchange of groups with methane | 24
CN(C)COC(=N)CBr + C (methane) → CBr (bromomethane) + CC(=N)OCN(C)C: exchange of groups with methane | 7